## Calculated conformers (gas phase, atoms numbered as in the SMILES, hydrogens last, ±0.1 kcal/mol)

### O=C=C(CC(F)F)Oc1ccccc1

{"conformer": "1", "shape": "C2-C3-C4-C5 -105°; C3-C4-C5-F6 -173°; C2-C3-O8-C9 -108°; C3-O8-C9-C10 -167°", "delta_e_kcal_per_mol": 0.00}
{"conformer": "2", "shape": "C2-C3-C4-C5 112°; C3-C4-C5-F6 -67°; C2-C3-O8-C9 -92°; C3-O8-C9-C10 -169°", "delta_e_kcal_per_mol": 0.08}

### O=C=C(CC(F)F)c1ccc([N+](=O)[O-])cc1

{"conformer": "1", "shape": "C2-C3-C4-C5 -100°; C3-C4-C5-F6 -174°; C2-C3-C8-C9 1°; C10-C11-N12-O13 180°", "delta_e_kcal_per_mol": 0.00}
{"conformer": "2", "shape": "C2-C3-C4-C5 -86°; C3-C4-C5-F6 -58°; C2-C3-C8-C9 169°; C10-C11-N12-O13 -180°", "delta_e_kcal_per_mol": 0.58}
{"conformer": "3", "shape": "C2-C3-C4-C5 95°; C3-C4-C5-F6 64°; C2-C3-C8-C9 -179°; C10-C11-N12-O13 0°", "delta_e_kcal_per_mol": 0.64}
{"conformer": "4", "shape": "C2-C3-C4-C5 -18°; C3-C4-C5-F6 61°; C2-C3-C8-C9 7°; C10-C11-N12-O13 179°", "delta_e_kcal_per_mol": 1.04}

### O=C=C(CC1CC1)C(=O)O

{"conformer": "1", "shape": "C2-C3-C4-C5 11°; C3-C4-C5-C6 -150°; C2-C3-C8-O9 180°; C3-C8-O10-H18 -180°", "delta_e_kcal_per_mol": 0.00}
{"conformer": "2", "shape": "C2-C3-C4-C5 -104°; C3-C4-C5-C6 85°; C2-C3-C8-O9 180°; C3-C8-O10-H18 -180°", "delta_e_kcal_per_mol": 0.12}
{"conformer": "3", "shape": "C2-C3-C4-C5 -90°; C3-C4-C5-C6 -150°; C2-C3-C8-O9 -178°; C3-C8-O10-H18 -179°", "delta_e_kcal_per_mol": 0.20}
{"conformer": "4", "shape": "C2-C3-C4-C5 -90°; C3-C4-C5-C6 41°; C2-C3-C8-O9 -178°; C3-C8-O10-H18 -180°", "delta_e_kcal_per_mol": 0.89}

### O=C=C(CC1CC1)C(F)F

{"conformer": "1", "shape": "C2-C3-C4-C5 10°; C3-C4-C5-C6 -150°; C2-C3-C8-F9 -123°", "delta_e_kcal_per_mol": 0.00}
{"conformer": "2", "shape": "C2-C3-C4-C5 94°; C3-C4-C5-C6 -153°; C2-C3-C8-F9 123°", "delta_e_kcal_per_mol": 0.70}
{"conformer": "3", "shape": "C2-C3-C4-C5 -89°; C3-C4-C5-C6 85°; C2-C3-C8-F9 -121°", "delta_e_kcal_per_mol": 0.72}
{"conformer": "4", "shape": "C2-C3-C4-C5 78°; C3-C4-C5-C6 32°; C2-C3-C8-F9 118°", "delta_e_kcal_per_mol": 1.76}

### O=C=C(CC1CC1)c1ccc(F)cc1

{"conformer": "1", "shape": "C2-C3-C4-C5 6°; C3-C4-C5-C6 -150°; C2-C3-C8-C9 171°", "delta_e_kcal_per_mol": 0.00}
{"conformer": "2", "shape": "C2-C3-C4-C5 -109°; C3-C4-C5-C6 86°; C2-C3-C8-C9 -171°", "delta_e_kcal_per_mol": 0.60}
{"conformer": "3", "shape": "C2-C3-C4-C5 -96°; C3-C4-C5-C6 -24°; C2-C3-C8-C9 -5°", "delta_e_kcal_per_mol": 0.89}

### O=C=C(CC1CC1)c1ccccc1

{"conformer": "1", "shape": "C2-C3-C4-C5 6°; C3-C4-C5-C6 -79°; C2-C3-C8-C9 178°", "delta_e_kcal_per_mol": 0.00}
{"conformer": "2", "shape": "C2-C3-C4-C5 -109°; C3-C4-C5-C6 156°; C2-C3-C8-C9 -172°", "delta_e_kcal_per_mol": 0.58}
{"conformer": "3", "shape": "C2-C3-C4-C5 -97°; C3-C4-C5-C6 49°; C2-C3-C8-C9 177°", "delta_e_kcal_per_mol": 0.86}